Conformers, calculated (gas phase, atoms numbered as in the SMILES, hydrogens last, ±0.1 kcal/mol)

C#Cc1cc2c(c(C(F)(F)F)c1C=C)NC[C@@H]2[P@](C)CCl

| conformer | shape | relative energy (kcal/mol) |
| --- | --- | --- |
| 1 | C6-C7-C8-F9 -136°; C7-C12-C13-C14 63°; C16-C17-P18-C19 -70°; C17-P18-C20-Cl21 -65° | 0.00 |
| 2 | C6-C7-C8-F9 -17°; C7-C12-C13-C14 64°; C16-C17-P18-C19 177°; C17-P18-C20-Cl21 50° | 0.37 |
| 3 | C6-C7-C8-F9 135°; C7-C12-C13-C14 -65°; C16-C17-P18-C19 176°; C17-P18-C20-Cl21 50° | 0.69 |
| 4 | C6-C7-C8-F9 -135°; C7-C12-C13-C14 65°; C16-C17-P18-C19 -73°; C17-P18-C20-Cl21 179° | 1.58 |

CC(=O)Nc1cc(C(=O)O)c(NCC(=O)Nc2ccsc2)nn1

| conformer | shape | relative energy (kcal/mol) |
| --- | --- | --- |
| 1 | C1-C2-N4-C5 -176°; C2-N4-C5-C6 -3°; C6-C7-C8-O9 -177°; C7-C8-O10-H29 -179°; C7-C11-N12-C13 -167°; hydrogen bond N12-H···O9 1.95 Å | 0.00 |
| 2 | C1-C2-N4-C5 -179°; C2-N4-C5-C6 1°; C6-C7-C8-O9 5°; C7-C8-O10-H29 179°; C7-C11-N12-C13 176°; hydrogen bond N16-H···N22 2.02 Å | 1.49 |
| 3 | C1-C2-N4-C5 180°; C2-N4-C5-C6 -5°; C6-C7-C8-O9 3°; C7-C8-O10-H29 179°; C7-C11-N12-C13 177°; hydrogen bond N16-H···N22 2.02 Å | 1.50 |
| 4 | C1-C2-N4-C5 -178°; C2-N4-C5-C6 -2°; C6-C7-C8-O9 -6°; C7-C8-O10-H29 -179°; C7-C11-N12-C13 167° | 2.40 |
| 5 | C1-C2-N4-C5 179°; C2-N4-C5-C6 -2°; C6-C7-C8-O9 6°; C7-C8-O10-H29 179°; C7-C11-N12-C13 -167° | 2.63 |

N#Cc1ccc([C@@H](O)CC=O)cc1

| conformer | shape | relative energy (kcal/mol) |
| --- | --- | --- |
| 1 | C5-C6-C7-O8 -19°; C6-C7-O8-H17 -175°; C6-C7-C9-C10 178°; C7-C9-C10-O11 6°; hydrogen bond O8-H···O11 2.11 Å | 0.00 |
| 2 | C5-C6-C7-O8 -9°; C6-C7-O8-H17 72°; C6-C7-C9-C10 -69°; C7-C9-C10-O11 -13°; hydrogen bond O8-H···O11 2.03 Å | 1.67 |
| 3 | C5-C6-C7-O8 153°; C6-C7-O8-H17 -76°; C6-C7-C9-C10 165°; C7-C9-C10-O11 -19° | 2.55 |

CC(=O)N[C@@H]1CC[C@@H](Br)C1

| conformer | shape | relative energy (kcal/mol) |
| --- | --- | --- |
| 1 | C1-C2-N4-C5 178°; C2-N4-C5-C6 57° | 0.00 |
| 2 | C1-C2-N4-C5 -178°; C2-N4-C5-C6 64° | 1.12 |
| 3 | C1-C2-N4-C5 -178°; C2-N4-C5-C6 -73° | 1.68 |
| 4 | C1-C2-N4-C5 173°; C2-N4-C5-C6 -174° | 1.75 |
| 5 | C1-C2-N4-C5 176°; C2-N4-C5-C6 -176° | 1.75 |

C#CC[C@@H]1CCC=C1SC

| conformer | shape | relative energy (kcal/mol) |
| --- | --- | --- |
| 1 | C2-C3-C4-C5 55°; C7-C8-S9-C10 -2° | 0.00 |
| 2 | C2-C3-C4-C5 -69°; C7-C8-S9-C10 144° | 0.94 |
| 3 | C2-C3-C4-C5 53°; C7-C8-S9-C10 141° | 1.44 |
| 4 | C2-C3-C4-C5 57°; C7-C8-S9-C10 125° | 2.17 |

C[C@@H](N)S(C)(=O)=O

| conformer | shape | relative energy (kcal/mol) |
| --- | --- | --- |
| 1 | C1-C2-N3-H12 58°; C1-C2-S4-C5 65° | 0.00 |
| 2 | C1-C2-N3-H12 -172°; C1-C2-S4-C5 -61° | 0.75 |
| 3 | C1-C2-N3-H12 52°; C1-C2-S4-C5 -57° | 0.77 |
| 4 | C1-C2-N3-H12 65°; C1-C2-S4-C5 175° | 0.78 |
| 5 | C1-C2-N3-H12 -65°; C1-C2-S4-C5 174° | 0.81 |